## Computed electron affinities of radicals (gas phase, 298.15 K, ±0.02 eV)

{"radical": "CCC1C[N]CCO1", "anion": "CCC1C[N-]CCO1", "electron_affinity_ev": 0.922}
{"radical": "CCN1CCOC(C([O])=O)C1", "anion": "CCN1CCOC(C(=O)[O-])C1", "electron_affinity_ev": 3.571}